Binding of pairs of molecules, computed (gas phase, best geometry found, against the relaxed molecules far apart, ±0.4 kJ/mol):

| pair | interaction energy (kJ/mol) |
| --- | --- |
| C=CCCBr with water, O | -18.7 |
| aniline, Nc1ccccc1 with cyclopentane, C1CCCC1 | -17.6 |
| benzene, c1ccccc1 with hydrogen peroxide, OO | -17.4 |
| Br[C@@H]1C=COC1 with thiophene, c1ccsc1 | -19.8 |